Calculated positions (pm), a relaxed molecule. Atoms in no particular order

20
C5H13PSi
C -68.0 -126.1 183.9
C 50.7 29.4 -15.6
H 3.1 -202.0 151.5
P -2.8 44.2 158.0
H 16.6 145.6 -373.4
H -235.7 -17.4 -134.3
H 186.7 -1.0 -283.9
H -203.8 103.3 -9.2
H -208.0 149.6 -179.7
H -160.6 -138.2 127.9
H -90.2 -140.2 289.7
H 221.2 114.4 219.5
C 161.0 25.6 238.7
C -29.9 43.0 -122.7
H 156.2 8.7 -31.9
H 214.8 -62.2 202.8
C -177.3 71.5 -110.0
Si 41.5 23.6 -293.5
H 147.1 17.3 346.4
H -22.8 -89.2 -364.2

SMILES: C/C([SiH3])=C\P(C)C